Calculated electron affinities of radicals (isolated molecules, 298.15 K, from a machine-learned potential, ±1.9 kJ/mol):

radical	anion	electron affinity (kJ/mol)
O=C[C]1CC1[SiH3]	O=C[C-]1CC1[SiH3]	188
[NH]C(N)C(=O)OCO	[NH-]C(N)C(=O)OCO	167
N[C](N)C(=O)OCO	N[C-](N)C(=O)OCO	102